**Calculated binding of pairs of molecules (isolated molecules, best geometry found, against the relaxed molecules far apart, ±0.1 kcal/mol)**

pair: interaction energy (kcal/mol)
- C/N=C/CO with CC(C)=O: -3.6
- CC[C@@H](F)Br with C#C: -3.0
- c1cc[nH+]cc1 with CS(C)(=O)=O: -25.8
- BrC1C=C1 with CCO: -5.6
- C[C@@H](Cl)CCO with Clc1ccccc1: -5.1
- O=C(Cl)CO with c1cc[nH]c1: -7.5
- C[SiH2]SC with O=c1cccc[nH]1: -8.2
- N#C/C=C/F with CC(C)=O: -7.6
- C[C@@H](S)C=O with CC=O: -5.2
- CC(=O)/N=C/O with F: -13.7
- O=c1cccc[nH]1 with S=C=S: -3.3
- NC=O with [SiH4]: -2.8